Computed conformers of Cc1ccc([C@H]2CC[C@H](CC(=O)O)C2=O)cc1 (isolated molecules, atoms numbered as in the SMILES, hydrogens last, machine-learned potential, ±0.1 kcal/mol):

| conformer | shape | ΔE (kcal/mol) |
| --- | --- | --- |
| 1 | C4-C5-C6-C7 113°; C8-C9-C10-C11 -64°; C9-C10-C11-O12 -6°; C10-C11-O13-H31 178° | 0.00 |
| 2 | C4-C5-C6-C7 -180°; C8-C9-C10-C11 -63°; C9-C10-C11-O12 -7°; C10-C11-O13-H31 178° | 0.09 |
| 3 | C4-C5-C6-C7 4°; C8-C9-C10-C11 72°; C9-C10-C11-O12 12°; C10-C11-O13-H31 -179° | 0.81 |
| 4 | C4-C5-C6-C7 -8°; C8-C9-C10-C11 -59°; C9-C10-C11-O12 -7°; C10-C11-O13-H31 178° | 1.42 |
| 5 | C4-C5-C6-C7 0°; C8-C9-C10-C11 64°; C9-C10-C11-O12 -119°; C10-C11-O13-H31 -180° | 1.86 |